Conformers (computed, isolated molecules, atoms numbered as in the SMILES, hydrogens last, machine-learned potential, ±0.004 eV)

CS(=O)(=O)[C@H]1CCC[C@@H]1[N+](=O)[O-]

| conformer | shape | ΔE (eV) |
| --- | --- | --- |
| 1 | C1-S2-C5-C6 169°; C8-C9-N10-O11 -10° | 0.000 |
| 2 | C1-S2-C5-C6 179°; C8-C9-N10-O11 -54° | 0.019 |
| 3 | C1-S2-C5-C6 74°; C8-C9-N10-O11 86° | 0.060 |
| 4 | C1-S2-C5-C6 -64°; C8-C9-N10-O11 -95° | 0.138 |
| 5 | C1-S2-C5-C6 -55°; C8-C9-N10-O11 -82° | 0.150 |

CS(=O)(=O)OC1CCCC1

| conformer | shape | ΔE (eV) |
| --- | --- | --- |
| 1 | C1-S2-O5-C6 -152°; S2-O5-C6-C7 -179° | 0.000 |
| 2 | C1-S2-O5-C6 -174°; S2-O5-C6-C7 -93° | 0.017 |
| 3 | C1-S2-O5-C6 170°; S2-O5-C6-C7 -166° | 0.048 |
| 4 | C1-S2-O5-C6 -155°; S2-O5-C6-C7 84° | 0.129 |

CS(=O)(=O)O[C@H]1CCC[C@@H]1Cl

| conformer | shape | ΔE (eV) |
| --- | --- | --- |
| 1 | C1-S2-O5-C6 -156°; S2-O5-C6-C7 173° | 0.000 |
| 2 | C1-S2-O5-C6 -164°; S2-O5-C6-C7 166° | 0.003 |
| 3 | C1-S2-O5-C6 160°; S2-O5-C6-C7 82° | 0.030 |
| 4 | C1-S2-O5-C6 153°; S2-O5-C6-C7 72° | 0.062 |

CS[C@H]1CCC[C@@H]1C

| conformer | shape | ΔE (eV) |
| --- | --- | --- |
| 1 | C1-S2-C3-C4 64° | 0.000 |
| 2 | C1-S2-C3-C4 -68° | 0.010 |
| 3 | C1-S2-C3-C4 174° | 0.020 |
| 4 | C1-S2-C3-C4 71° | 0.038 |
| 5 | C1-S2-C3-C4 -62° | 0.041 |

CS[C@H]1CCC[C@H]1C(C)(C)C

| conformer | shape | ΔE (eV) |
| --- | --- | --- |
| 1 | C1-S2-C3-C4 71°; C6-C7-C8-C9 46° | 0.000 |
| 2 | C1-S2-C3-C4 -51°; C6-C7-C8-C9 49° | 0.084 |

CS[C@H]1CCC[C@@H]1C(C)(C)C

| conformer | shape | ΔE (eV) |
| --- | --- | --- |
| 1 | C1-S2-C3-C4 72°; C6-C7-C8-C9 -64° | 0.000 |
| 2 | C1-S2-C3-C4 62°; C6-C7-C8-C9 -175° | 0.041 |
| 3 | C1-S2-C3-C4 176°; C6-C7-C8-C9 173° | 0.048 |
| 4 | C1-S2-C3-C4 -54°; C6-C7-C8-C9 59° | 0.072 |
| 5 | C1-S2-C3-C4 58°; C6-C7-C8-C9 166° | 0.108 |